## Geometry, calculated (isolated molecules, Å, at the energy minimum)

23
C8H11NO3
H 2.018 2.251 0.954
O -1.905 -0.934 0.725
H -3.178 -1.571 -1.455
H -2.682 0.128 -1.552
H 2.382 -0.690 -0.179
C 1.414 2.246 0.059
H 0.036 -1.783 2.559
H 1.643 3.008 -0.669
O 1.912 0.347 2.622
C -1.008 -1.190 -0.033
H 0.708 -2.458 -0.088
N 0.628 -1.457 1.812
O -1.130 -1.235 -1.365
C 0.404 -1.522 0.378
C 1.429 -0.347 0.222
H -0.354 1.563 1.209
C 0.969 0.907 -0.458
C 1.429 -0.344 1.766
H -2.372 -0.967 -2.931
C -2.433 -0.887 -1.852
H 0.874 0.817 -1.532
C -0.020 1.822 0.215
H -0.765 2.296 -0.406

Structure: COC(=O)[C@@H]1NC(=O)[C@@H]1C1CC1

23
C8H11NO3
H -3.854 -1.392 0.195
H -0.623 2.828 -0.287
H 3.491 -1.571 -1.044
H -3.457 -2.124 1.775
H -0.228 -0.709 -1.263
C 0.550 1.330 -1.305
C 2.803 0.068 0.294
O -2.795 0.996 -0.076
C -1.917 0.363 0.449
C 0.387 -0.054 -0.644
C -3.471 -1.209 1.195
H -4.085 -0.455 1.680
C -0.455 0.718 0.423
H 2.722 1.145 0.234
H 2.826 -0.106 -1.913
H 3.372 -0.301 1.133
N -0.145 1.942 -0.294
H 1.447 -1.671 0.363
O -2.107 -0.772 1.133
C 2.873 -0.688 -1.005
C 1.627 -0.746 -0.168
H -0.036 0.663 1.427
O 1.076 1.745 -2.302

Structure: COC(=O)[C@@H]1NC(=O)[C@H]1C1CC1

35
C10H16N6O3
C 0.577 -0.716 -0.881
H -2.719 -0.648 0.184
H 0.257 -1.400 2.604
H -0.166 -0.006 3.387
N 0.814 -2.058 -1.377
O 2.231 -1.431 1.363
C 2.603 -0.602 0.563
N -1.539 3.226 0.114
H 0.928 -2.088 -2.377
O 2.395 0.784 -1.319
H 3.896 0.516 -0.174
H -1.068 -3.071 -1.514
H -1.885 4.706 -1.413
H -0.408 1.909 2.337
N 1.781 -0.066 -0.386
N 0.255 2.409 -0.799
H -2.060 -1.173 -1.370
N -0.379 -0.617 2.613
O 3.841 -0.097 0.575
C -1.283 3.897 -1.040
H -2.314 3.347 0.741
C -0.563 -0.853 0.173
C -0.191 -2.984 -0.863
C -0.557 2.284 0.231
H 0.228 -2.619 1.179
C -0.416 0.046 1.396
H 1.812 1.577 -1.240
C -0.558 -2.364 0.476
H 0.235 -3.979 -0.743
H 0.251 -0.035 -1.666
C -1.895 -0.515 -0.517
H -1.517 -2.706 0.859
C -0.461 1.398 1.382
H -1.909 0.510 -0.883
N -0.214 3.423 -1.612

Structure: C[C@@]1(/C(N)=C\c2nnc[nH]2)CCN[C@@H]1N(O)C(=O)O

35
C10H16N6O3
C -0.391 2.416 -3.658
C -0.943 1.161 -1.969
H -0.455 2.131 0.407
N -2.645 -0.954 0.629
N 1.972 0.138 1.092
H -2.337 -1.730 1.192
H 0.173 -0.303 3.065
H 0.930 -0.333 -0.645
H 0.286 -3.488 -0.126
H -0.397 1.861 2.146
H -0.744 -1.650 2.420
C -0.660 -0.565 2.414
C -0.028 1.507 1.184
N 0.648 2.356 -2.876
H 1.989 -0.207 2.047
H -3.332 -1.246 -0.047
O 2.095 -3.717 -0.417
H 1.824 2.013 0.177
H 3.118 -0.983 0.384
C 2.189 -2.599 0.036
C 0.884 -0.571 0.419
N 1.083 -1.996 0.664
N -1.417 1.686 -3.143
H 1.979 2.061 1.942
C -1.611 -0.203 0.088
O -0.095 -2.710 0.328
H -2.335 1.565 -3.529
N 0.302 1.554 -1.803
C 1.516 1.543 1.106
H -2.695 0.009 -1.662
O 3.301 -1.890 0.026
H -1.558 -0.128 2.844
C -1.777 0.300 -1.162
C -0.421 0.011 1.013
H -0.449 2.960 -4.584

Structure: C[C@@]1(/C(N)=C\c2nnc[nH]2)CCN[C@H]1N(O)C(=O)O

24
C11H11FO
C -1.221 1.852 1.853
H 0.030 -3.340 -0.413
C -0.750 1.492 -0.650
H -0.342 1.162 -2.731
C 1.614 -1.881 -0.425
C -0.603 1.125 0.692
C 0.178 -0.007 1.000
C 1.062 -3.248 -0.073
H 2.649 -1.786 -0.097
H 1.077 -3.409 1.004
C -2.062 3.080 1.636
H -2.927 2.846 1.018
H 0.873 -2.146 -2.532
O -1.030 1.431 2.977
H -1.496 3.847 1.111
C 0.751 -0.684 -0.051
H 0.284 -0.281 2.040
C 1.416 -1.426 -1.921
H -2.382 3.444 2.607
H 2.326 -1.127 -2.438
C 0.577 -0.289 -1.374
F -1.496 2.568 -0.966
C -0.176 0.812 -1.723
H 1.650 -4.037 -0.542

Structure: CC(=O)c1cc2c(cc1F)C[C@@H]2C